## Binding of pairs of molecules, calculated (gas phase, best geometry found, against the relaxed molecules far apart, ±0.4 kJ/mol)

pair: binding energy (kJ/mol)
CC(=O)C(C)=O with C1CCOC1: 31